Geometry and vibrations of CC(C)[C@@H]1C[C@H]2CNC[C@H](OC(=O)c3cnncn3)[C@@H]2O1, C14H20N4O3, computed (gas phase, Å, at the energy minimum):

41
CC(C)[C@@H]1C[C@H]2CNC[C@H](OC(=O)c3cnncn3)[C@@H]2O1
O 0.2476 2.4456 1.8415
O 0.6300 -0.6268 1.3255
H -3.6361 0.9090 1.8693
C 2.7016 -2.0907 -1.4546
N -3.4855 -0.7419 0.6158
H -0.7108 2.9647 -3.6084
C -1.1946 -1.4944 0.1923
C -0.3399 2.1883 0.8234
H -3.0222 -2.3620 -0.6092
H 3.2544 -1.6327 -2.2739
H 1.2225 -0.5348 -1.3253
C 0.0009 2.8626 -0.4756
N -0.6351 2.5313 -1.5862
C -0.2209 3.1936 -2.6729
C -0.7518 -0.8492 1.4872
N 0.7380 4.1113 -2.7369
H 2.4050 0.7885 0.4378
H 0.0438 -2.8413 -1.0196
H -3.4934 -0.1258 -0.1874
C 1.0179 3.8201 -0.4909
H 3.4599 0.4845 -0.9532
N 1.3786 4.4316 -1.6120
C 1.1562 -1.6700 0.4719
H 1.8375 -2.2776 1.0755
H -2.7735 -2.6408 1.1109
H -1.2549 0.8813 2.7039
O -1.3388 1.3217 0.6828
H 2.0435 -2.8480 -1.8784
C -2.6505 -1.9074 0.3082
C -1.5481 0.4015 1.7721
H 1.5470 4.0882 0.4111
C -0.0653 -2.4942 0.0055
C 2.9172 0.0164 -0.1317
C 1.9443 -1.0290 -0.6646
H -1.1211 -0.7339 -0.5906
C -3.0282 0.0105 1.7774
H 3.4238 -2.5949 -0.8095
H -3.2010 -0.5946 2.6708
H -0.2149 -3.3643 0.6477
H -0.9332 -1.5441 2.3220
H 3.6504 -0.4523 0.5281

Frequencies (harmonic, cm-1): 10, 21, 39, 46, 70, 81, 106, 143, 156, 207, 209, 226, 240, 268, 274, 309, 312, 328, 356, 364, 390, 402, 428, 439, 472, 497, 501, 574, 655, 659, 716, 720, 741, 748, 795, 812, 820, 846, 885, 889, 913, 918, 933, 949, 960, 966, 979, 990, 998, 1008, 1027, 1041, 1054, 1066, 1104, 1128, 1130, 1134, 1149, 1159, 1161, 1180, 1190, 1200, 1238, 1249, 1264, 1279, 1294, 1314, 1318, 1321, 1330, 1340, 1349, 1352, 1357, 1373, 1393, 1403, 1406, 1412, 1420, 1423, 1430, 1472, 1478, 1494, 1496, 1496, 1502, 1510, 1512, 1521, 1568, 1600, 1788, 2951, 3002, 3022, 3022, 3030, 3033, 3039, 3041, 3054, 3097, 3099, 3105, 3108, 3110, 3115, 3123, 3132, 3209, 3224, 3523
Zero-point energy: 215.6 kcal/mol
Entropy at 298.15 K (vibrations below 60 cm^-1 counted as 60): 587.2 J/(mol K)
Rotational constants (GHz): 0.407, 0.260, 0.201